## Calculated bond dissociation enthalpy by substituent (gas phase, 298.15 K, ±0.5 kcal/mol)

substituent	molecule	product	bond dissociation enthalpy (kcal/mol)
chloro	O=S(=O)(O)OCC(O)CCl	O=S(=O)(O)OC[CH]O + [CH2]Cl	87.3
vinyl	C=CCC(O)COS(=O)(=O)O	[CH2]C=C + O=S(=O)(O)OC[CH]O	75.3
trifluoromethyl	O=S(=O)(O)OCC(O)CC(F)(F)F	O=S(=O)(O)OC[CH]O + [CH2]C(F)(F)F	89.2
cyclopropyl	O=S(=O)(O)OCC(O)CC1CC1	O=S(=O)(O)OC[CH]O + [CH2]C1CC1	86.3
H	CC(O)COS(=O)(=O)O	[CH3] + O=S(=O)(O)OC[CH]O	90.2

substituent	molecule	product	bond dissociation enthalpy (kcal/mol)
methyl	CCNC(=O)C(N)O	C[CH]NC(=O)C(N)O + [H]	92.8
mercapto	NC(O)C(=O)NCS	NC(O)C(=O)N[CH]S + [H]	92.1
vinyl	C=CCNC(=O)C(N)O	C=C[CH]NC(=O)C(N)O + [H]	79.9
methoxycarbonyl	COC(=O)CNC(=O)C(N)O	COC(=O)[CH]NC(=O)C(N)O + [H]	84.8
ethynyl	C#CCNC(=O)C(N)O	C#C[CH]NC(=O)C(N)O + [H]	82.1

substituent	molecule	product	bond dissociation enthalpy (kcal/mol)
methyl	CC(NC(=O)c1ccccc1)c1ccccc1	CC(N[C]=O)c1ccccc1 + [c]1ccccc1	100.9
vinyl	C=CC(NC(=O)c1ccccc1)c1ccccc1	C=CC(N[C]=O)c1ccccc1 + [c]1ccccc1	101.2
chloro	O=C(NC(Cl)c1ccccc1)c1ccccc1	O=[C]NC(Cl)c1ccccc1 + [c]1ccccc1	102.1
amino	NC(NC(=O)c1ccccc1)c1ccccc1	NC(N[C]=O)c1ccccc1 + [c]1ccccc1	101.4
hydroxymethyl	O=C(NC(CO)c1ccccc1)c1ccccc1	O=[C]NC(CO)c1ccccc1 + [c]1ccccc1	101.6